## Calculated conformers (isolated molecules, atoms numbered as in the SMILES, hydrogens last, ±0.4 kJ/mol)

### CP(C)c1cc2cccnc2cc1CO

conformer	shape	ΔE (kJ/mol)
1	C1-P2-C4-C5 -10°; C12-C13-C14-O15 109°; C13-C14-O15-H29 71°	0.0
2	C1-P2-C4-C5 103°; C12-C13-C14-O15 -94°; C13-C14-O15-H29 55°	1.8
3	C1-P2-C4-C5 -18°; C12-C13-C14-O15 -115°; C13-C14-O15-H29 -158°	3.8
4	C1-P2-C4-C5 -108°; C12-C13-C14-O15 -22°; C13-C14-O15-H29 -61°	4.8

### c1cc(OC[C@H]2CCCNC2)ccn1

conformer	shape	ΔE (kJ/mol)
1	C2-C3-O4-C5 0°; C3-O4-C5-C6 179°; O4-C5-C6-C7 175°; C5 on C6 equatorial	0.0
2	C2-C3-O4-C5 0°; C3-O4-C5-C6 -179°; O4-C5-C6-C7 63°; C5 on C6 equatorial	1.0
3	C2-C3-O4-C5 180°; C3-O4-C5-C6 180°; O4-C5-C6-C7 -62°; C5 on C6 equatorial	2.0
4	C2-C3-O4-C5 -2°; C3-O4-C5-C6 -79°; O4-C5-C6-C7 178°; C5 on C6 equatorial	3.3
5	C2-C3-O4-C5 -178°; C3-O4-C5-C6 180°; O4-C5-C6-C7 176°; C5 on C6 axial	5.2